Calculated electron affinities of radicals (isolated molecules, 298.15 K, ±0.03 eV):

radical                        anion                           electron affinity (eV)
O=C1[CH]C(S)CN1F               O=C1[CH-]C(S)CN1F               2.530
CC(=O)Oc1ccc(C(N)=O)cc1C[O]    CC(=O)Oc1ccc(C(N)=O)cc1C[O-]    2.583
[CH2]C(=O)Oc1ccc(C(N)=O)cc1CO  [CH2-]C(=O)Oc1ccc(C(N)=O)cc1CO  2.731
O=C1CC([S])CN1F                O=C1CC([S-])CN1F                2.859
CC(=O)Oc1ccc(C([NH])=O)cc1CO   CC(=O)Oc1ccc(C([NH-])=O)cc1CO   3.192